**Computed geometry (gas phase, Å, at the energy minimum)**

35
C11H22OSi
H -2.47 2.69 1.98
H 0.93 3.55 -0.08
H -1.66 -3.32 -0.28
H 2.08 -2.14 1.32
H -3.18 0.19 1.61
H 0.12 1.60 -1.32
C -0.61 -3.37 0.04
H -2.48 -0.95 -0.37
C -0.56 -0.38 0.50
H 2.09 3.05 -1.32
C -0.60 1.95 1.40
H -0.17 -4.23 -0.46
H 2.67 -1.07 0.05
C 0.25 0.91 0.73
H 2.57 -2.81 -0.24
H -1.77 0.49 -1.06
C -1.92 -0.05 -0.12
C 0.29 -1.60 -2.24
Si 0.31 -1.80 -0.38
C 0.89 1.45 -0.56
H -3.60 1.26 0.29
C 1.63 2.76 -0.38
H -0.77 -0.79 1.50
H 1.60 0.72 -0.95
H 0.70 -2.49 -2.72
H -0.73 -1.48 -2.61
C -1.93 1.91 1.45
H -0.60 -3.57 1.11
C 2.07 -1.96 0.24
H 3.12 3.38 0.72
C -2.75 0.82 0.82
H 0.87 -0.74 -2.58
O 2.62 2.57 0.63
H 1.08 0.68 1.41
H -0.08 2.78 1.88

Structure: C[Si](C)(C)[C@@H]1CCC=C[C@@H]1CCO

24
C9H9F3N2O
C 2.13 -1.84 1.45
O -1.75 -0.95 0.22
C 0.82 -1.41 1.30
C 0.57 -0.42 0.37
H 0.02 -1.83 1.90
H -1.03 0.84 0.96
H 0.07 2.45 -2.23
F -3.51 0.34 0.66
H 0.23 2.52 -0.49
N 3.14 -1.36 0.74
C -0.94 0.85 -1.18
H -1.90 1.35 -1.23
N 2.91 -0.42 -0.16
F -3.60 -1.80 0.93
C 1.68 0.05 -0.36
C -0.81 0.15 0.15
C -2.81 -0.75 1.01
C 1.54 1.10 -1.43
H 2.39 1.77 -1.36
F -2.47 -0.58 2.30
H 2.39 -2.61 2.16
H 1.62 0.60 -2.40
H -0.91 0.11 -1.98
C 0.21 1.84 -1.34

Structure: FC(F)(F)O[C@@H]1CCCc2nnccc21

20
C6H12OS
H 0.23 -1.03 1.65
H -2.05 -1.02 0.19
O -0.93 1.23 0.73
C -0.23 1.03 -0.25
H 1.35 1.18 1.95
H -3.29 -0.65 -1.04
H -0.18 1.32 -2.39
C 1.26 0.83 -0.15
H 2.83 0.54 1.27
S -1.09 -0.82 -2.02
C 1.32 -0.94 1.64
H -2.58 -2.28 -0.94
C -2.38 -1.22 -0.82
C 1.74 0.46 1.24
H 1.70 -1.68 0.94
C -0.85 0.93 -1.62
H 1.68 -1.20 2.63
H -1.80 1.46 -1.65
H 1.56 0.08 -0.89
H 1.71 1.78 -0.48

Structure: CCCC(=O)CSC

17
C8H8S
C -0.33 1.03 1.71
C 0.40 -0.42 -1.70
H 1.17 0.60 -3.40
H -1.10 -2.21 2.32
H 1.79 1.20 -1.85
S 0.29 -1.82 -2.54
H 0.37 1.81 -0.15
H -0.29 2.00 2.20
C -0.78 -1.33 1.78
C -0.41 -1.44 0.45
H -1.03 -0.00 3.45
H 0.15 1.61 -2.35
C -0.74 -0.09 2.42
C 0.01 -0.31 -0.28
C 0.91 0.82 -2.37
H -0.44 -2.39 -0.06
C 0.05 0.93 0.38

Structure: CC(=S)c1ccccc1

35
C11H21N2P
C 0.30 -3.20 0.72
H 0.57 -4.14 1.19
H 2.59 -2.85 2.56
H -1.57 -1.14 0.03
C 0.86 0.90 1.42
H 2.81 -1.75 1.19
H 1.01 3.00 0.91
C 0.21 1.22 2.70
N -0.54 0.60 -1.86
H 1.93 0.78 1.63
H -0.17 1.35 -3.77
H -0.18 2.57 -2.50
C -0.67 1.66 -2.85
H -1.74 0.07 1.27
H -1.41 2.40 0.89
H 0.95 -3.03 -0.14
H -0.75 -1.50 -1.82
H -0.73 -3.28 0.39
H 2.64 -1.12 2.84
C -0.78 2.20 0.01
C -1.15 -0.21 0.40
H -0.91 3.06 -0.65
P 0.47 -1.85 1.97
C -1.00 -0.65 -2.46
H 1.30 1.88 -0.43
H 0.91 -0.61 -0.07
H -0.49 -0.80 -3.41
N -0.32 1.51 3.69
H -2.36 1.03 -0.88
C 0.67 2.07 0.44
H -2.08 -0.66 -2.64
C 0.31 -0.40 0.82
C 2.30 -1.89 2.14
H -1.72 1.89 -3.08
C -1.29 0.91 -0.64

Structure: CN(C)[C@@H]1CC[C@@H](C#N)[C@@H](P(C)C)C1

35
C11H21N2P
C 0.95 0.43 0.34
H -0.31 -0.62 -1.84
H 0.07 3.17 0.02
C -2.78 -0.20 -1.95
P 1.16 1.71 1.69
C -0.75 -0.99 -0.91
N -2.15 -1.28 -1.22
H 2.79 3.48 1.73
H -2.49 -2.47 0.47
C 1.50 -1.95 -0.38
C 2.70 2.56 1.15
H 1.35 0.84 -0.60
H -1.08 0.98 -0.10
H 1.91 -1.60 -1.33
H 1.36 -1.23 1.64
H -0.37 -2.67 0.39
C 0.02 -2.26 -0.54
H -0.14 -3.01 -1.32
H -2.19 0.06 -2.82
C 3.16 -0.64 0.83
H -3.93 -2.00 -0.43
C -0.53 0.08 0.16
H -2.92 0.71 -1.34
H -3.77 -0.52 -2.28
H 3.57 1.95 1.36
H -1.05 2.71 1.32
H -0.92 -0.27 1.12
C -2.96 -1.66 -0.07
C 1.72 -0.86 0.68
H 2.68 2.81 0.09
H 2.05 -2.85 -0.10
C -0.02 2.99 1.09
H -3.13 -0.83 0.62
N 4.31 -0.49 0.91
H 0.20 3.91 1.62

Structure: CN(C)[C@@H]1CC[C@@H](C#N)[C@H](P(C)C)C1